Calculated enthalpies of isomers (gas phase, 298.15 K, machine-learned potential, ±0.013 eV):

C10H10BF3O2:

isomer	relative enthalpy (eV)
C/C(=C\B(O)O)c1ccc(C(F)(F)F)cc1	0.021
C/C(=C/B(O)O)c1ccc(C(F)(F)F)cc1	0.000

C21H35NO2:

isomer	relative enthalpy (eV)
CC(C)(CC(=O)[C@H]1CC[C@H]2CC[C@H]3NCC[C@@H]3[C@@H]2O1)C1CCCC1	0.274
CC(C)(CC(=O)[C@H]1CC[C@H]2CC[C@@H]3NCC[C@@H]3[C@H]2O1)C1CCCC1	0.178
CC(C)(CC(=O)[C@H]1CC[C@H]2CC[C@@H]3NCC[C@H]3[C@@H]2O1)C1CCCC1	0.030
CC(C)(CC(=O)[C@H]1CC[C@H]2CC[C@@H]3NCC[C@@H]3[C@@H]2O1)C1CCCC1	0.000